## Isomers, calculated (gas phase, 298.15 K)

### C7H13O2P (±0.8 kJ/mol)

| isomer | ΔH relative to the lowest isomer listed (kJ/mol) |
| --- | --- |
| COC(=O)[C@H]1C[C@H]1P(C)C | 15 |
| COC(=O)[C@H]1C[C@@H]1P(C)C | 0 |

### C9H12N2O (±0.9 kJ/mol)

| isomer | ΔH relative to the lowest isomer listed (kJ/mol) |
| --- | --- |
| NC[C@H](O)/C=C/c1ccncc1 | 0 |
| NC[C@H](O)/C=C\c1ccncc1 | 9 |

### C14H11NOS (±3 kJ/mol)

| isomer | ΔH relative to the lowest isomer listed (kJ/mol) |
| --- | --- |
| C=C/C=C(\C(=O)c1cccs1)c1ccncc1 | 108 |
| CC(=O)Cc1ccc(-c2ccc(C#N)cc2)s1 | 0 |
| N#Cc1ccc([C@H](C=O)Cc2cccs2)cc1 | 38 |